Computed conformers of CC(=O)Oc1coc(C)n1 (gas phase, atoms numbered as in the SMILES, hydrogens last, ±0.4 kJ/mol)

conformer	shape	ΔE (kJ/mol)
1	C1-C2-O4-C5 180°; C2-O4-C5-C6 0°	0.0
2	C1-C2-O4-C5 174°; C2-O4-C5-C6 106°	8.9
3	C1-C2-O4-C5 -8°; C2-O4-C5-C6 120°	20.7